Electron affinities of radicals (computed, isolated molecules, 298.15 K, machine-learned potential, ±0.02 eV)

radical: anion; electron affinity (eV)
[CH2]C(=O)Oc1cc(N)n[nH]1: [CH2-]C(=O)Oc1cc(N)n[nH]1; 2.529
CC(=O)Oc1cc([NH])n[nH]1: CC(=O)Oc1cc([NH-])n[nH]1; 1.552
CC(=O)OC1=CC(N)=N[N]1: CC(=O)Oc1cc(N)n[n-]1; 2.566
CC(C)(C)c1cc(Cl)cc(C([NH])=O)c1: CC(C)(C)c1cc(Cl)cc(C([NH-])=O)c1; 3.253
COC1=N[N]C(C#N)=N1: COc1n[n-]c(C#N)n1; 3.784
N#C[C]1CCCC(N)N1: N#C[C-]1CCCC(N)N1; 1.046
N#CC1CCCC([NH])N1: N#CC1CCCC([NH-])N1; 1.514
N#CC1CCCC(N)[N]1: N#CC1CCCC(N)[N-]1; 1.740
[CH2]S(=O)(=O)CC=CC(=O)CCO: [CH2-]S(=O)(=O)CC=CC(=O)CCO; 2.785
CS(=O)(=O)[CH]C=CC(=O)CCO: CS(=O)(=O)[CH-]C=CC(=O)CCO; 3.107
CS(=O)(=O)CC=CC(=O)[CH]CO: CS(=O)(=O)CC=CC(=O)[CH-]CO; 2.998
CS(=O)(=O)CC=CC(=O)CC[O]: CS(=O)(=O)CC=CC(=O)CC[O-]; 3.005